Geometry, computed (isolated molecules, Å, at the energy minimum)

16
C5H5N3O3
C -1.04 -4.16 1.11
C 0.26 2.60 -0.56
O -0.06 3.64 -0.03
O 0.47 -0.33 -1.38
H 0.53 1.51 -2.28
H -0.99 -2.33 2.28
H 0.12 3.19 -2.48
C 0.62 1.40 0.31
H 0.13 1.53 1.27
C 0.34 0.03 -0.25
N 0.38 2.43 -1.89
O -0.10 -0.78 0.77
C -0.78 -2.77 1.32
H 1.70 1.44 0.49
N -0.29 -2.10 0.34
N -1.27 -5.29 1.00
SMILES: N#C/C=N/OC(=O)CC(N)=O

16
C5H5N3O3
H 1.81 -0.30 -3.60
C -1.89 -0.97 2.57
O -0.60 -0.17 0.99
H 1.71 1.03 -0.01
C 1.20 0.85 -2.06
N -2.45 1.46 3.28
O 0.49 -1.59 -0.40
C -2.19 0.38 2.95
H 0.11 1.63 -0.41
O 1.20 1.92 -2.64
N -1.11 -1.31 1.61
C 0.80 0.81 -0.59
H 1.44 -1.18 -2.14
N 1.58 -0.31 -2.62
C 0.25 -0.48 -0.05
H -2.35 -1.78 3.12
SMILES: N#C/C=N\OC(=O)CC(N)=O

19
C7H8N2O2
H 1.91 -1.97 1.08
O -1.45 1.49 -0.62
C -3.97 0.95 1.78
N -4.66 0.58 2.63
C 1.48 -0.86 -0.80
H 2.86 -2.55 -0.36
H -0.63 -1.11 -0.41
O 0.32 1.42 -1.91
C 2.74 -0.34 -0.18
N -2.08 0.85 0.44
H 2.64 0.38 0.62
H 1.52 -1.07 -1.86
H 3.60 -0.18 -0.82
C 0.16 -0.36 -0.29
C 2.30 -1.75 0.09
C -3.17 1.46 0.71
H -3.51 2.34 0.16
C -0.26 0.89 -1.02
H 0.20 -0.15 0.78
SMILES: N#C/C=N/OC(=O)CC1CC1

19
C7H8N2O2
C -1.57 -0.10 -0.18
H 1.26 0.32 -2.19
C -0.84 0.24 -1.46
H -1.36 -1.14 0.09
H 0.95 -0.95 -0.92
H -0.98 -1.82 -2.25
H -2.64 0.02 -0.31
O 0.05 0.30 1.47
C -1.13 0.80 0.93
N 2.89 -1.43 1.83
C 1.71 0.64 2.85
O -1.65 1.81 1.30
N 0.57 1.09 2.47
H -0.69 -0.56 -3.53
H -1.03 1.24 -1.83
H 2.20 1.18 3.64
C 2.35 -0.51 2.28
C 0.54 -0.31 -1.69
C -0.62 -0.83 -2.49
SMILES: N#C/C=N\OC(=O)CC1CC1

16
C5H6N2O3
C -0.87 -0.00 2.99
O -1.20 -0.27 -0.85
C -1.96 -0.08 3.92
O 0.05 0.00 1.03
C -0.14 -0.10 -0.33
H 2.03 -0.08 -2.99
H -0.67 0.64 -2.82
H 0.13 0.13 3.38
N -1.14 -0.10 1.75
O 0.22 0.81 -3.13
H 1.90 -0.63 -0.58
C 1.18 0.06 -1.03
C 1.05 -0.16 -2.52
H 1.55 1.07 -0.83
H 0.67 -1.17 -2.71
N -2.80 -0.13 4.72
SMILES: N#C/C=N/OC(=O)CCO